## Conformers, computed (gas phase, atoms numbered as in the SMILES, hydrogens last, from a machine-learned potential, ±0.004 eV)

### CS(=O)(=O)c1ncnnc1S(=O)(=O)c1nccn1B(O)O

conformer,shape,relative energy (eV)
1,C1-S2-C5-N6 -122°; N9-C10-S11-O12 123°; C10-S11-C14-N15 -112°; C17-N18-B19-O20 -169°; N18-B19-O20-H28 8°; hydrogen bond O20-H···O13 1.84 Å,0.000
2,C1-S2-C5-N6 94°; N9-C10-S11-O12 -14°; C10-S11-C14-N15 6°; C17-N18-B19-O20 -159°; N18-B19-O20-H28 7°; hydrogen bond O20-H···O12 1.90 Å,0.007
3,C1-S2-C5-N6 -136°; N9-C10-S11-O12 -129°; C10-S11-C14-N15 104°; C17-N18-B19-O20 172°; N18-B19-O20-H28 -10°; hydrogen bond O20-H···O12 1.80 Å,0.056
4,C1-S2-C5-N6 22°; N9-C10-S11-O12 143°; C10-S11-C14-N15 0°; C17-N18-B19-O20 -29°; N18-B19-O20-H28 -13°; hydrogen bond O21-H···O13 1.96 Å,0.181
5,C1-S2-C5-N6 -25°; N9-C10-S11-O12 -6°; C10-S11-C14-N15 -17°; C17-N18-B19-O20 -160°; N18-B19-O20-H28 -170°,0.229

### N#Cc1ccc(CC[C@@H](Br)[N+](=O)[O-])cc1

conformer,shape,relative energy (eV)
1,C5-C6-C7-C8 102°; C6-C7-C8-C9 -64°; C7-C8-C9-Br10 179°; C8-C9-N11-O12 125°,0.000
2,C5-C6-C7-C8 73°; C6-C7-C8-C9 58°; C7-C8-C9-Br10 66°; C8-C9-N11-O12 130°,0.029
3,C5-C6-C7-C8 -85°; C6-C7-C8-C9 180°; C7-C8-C9-Br10 -179°; C8-C9-N11-O12 -49°,0.037
4,C5-C6-C7-C8 91°; C6-C7-C8-C9 178°; C7-C8-C9-Br10 -66°; C8-C9-N11-O12 76°,0.064
5,C5-C6-C7-C8 73°; C6-C7-C8-C9 72°; C7-C8-C9-Br10 171°; C8-C9-N11-O12 -47°,0.077

### C=C[C@@H](S/C=C/COC)c1ccc(F)cc1

conformer,shape,relative energy (eV)
1,C1-C2-C3-S4 -128°; C2-C3-S4-C5 180°; C3-S4-C5-C6 -142°; C5-C6-C7-O8 -16°; C6-C7-O8-C9 -77°,0.000
2,C1-C2-C3-S4 111°; C2-C3-S4-C5 -63°; C3-S4-C5-C6 -144°; C5-C6-C7-O8 -4°; C6-C7-O8-C9 180°,0.003
3,C1-C2-C3-S4 114°; C2-C3-S4-C5 -59°; C3-S4-C5-C6 149°; C5-C6-C7-O8 123°; C6-C7-O8-C9 -68°,0.004
4,C1-C2-C3-S4 116°; C2-C3-S4-C5 -62°; C3-S4-C5-C6 -179°; C5-C6-C7-O8 118°; C6-C7-O8-C9 -69°,0.015
5,C1-C2-C3-S4 -125°; C2-C3-S4-C5 -173°; C3-S4-C5-C6 152°; C5-C6-C7-O8 -114°; C6-C7-O8-C9 -176°,0.038

### C=C/C=N/C#CC

conformer,shape,relative energy (eV)
1,C1-C2-C3-N4 180°,0.000
2,C1-C2-C3-N4 0°,0.116

### C=C/C=N\C#CC

conformer,shape,relative energy (eV)
1,C1-C2-C3-N4 180°,0.000
2,C1-C2-C3-N4 -4°,0.136

### CCCCCCOS(C)(=O)=O

conformer,shape,relative energy (eV)
1,C1-C2-C3-C4 177°; C2-C3-C4-C5 174°; C3-C4-C5-C6 56°; C4-C5-C6-O7 58°; C5-C6-O7-S8 -166°,0.000
2,C1-C2-C3-C4 180°; C2-C3-C4-C5 179°; C3-C4-C5-C6 178°; C4-C5-C6-O7 178°; C5-C6-O7-S8 173°,0.009
3,C1-C2-C3-C4 65°; C2-C3-C4-C5 175°; C3-C4-C5-C6 57°; C4-C5-C6-O7 57°; C5-C6-O7-S8 -160°,0.018
4,C1-C2-C3-C4 -64°; C2-C3-C4-C5 -177°; C3-C4-C5-C6 -179°; C4-C5-C6-O7 -65°; C5-C6-O7-S8 174°,0.024
5,C1-C2-C3-C4 176°; C2-C3-C4-C5 65°; C3-C4-C5-C6 178°; C4-C5-C6-O7 -64°; C5-C6-O7-S8 177°,0.024